# Computed conformers (gas phase, atoms numbered as in the SMILES, hydrogens last, ±0.4 kJ/mol)

## CCN1[C@H](C(C)C)N[C@](NO)(C(=O)OC)[C@@H]2SC[C@@]21C(=O)O

conformer: shape, ΔE (kJ/mol)
- 1: C1-C2-N3-C4 99°; N3-C4-C5-C6 166°; N8-C9-N10-O11 -66°; C9-N10-O11-H38 69°; N8-C9-C12-O13 -14°, 0.00
- 2: C1-C2-N3-C4 -53°; N3-C4-C5-C6 -61°; N8-C9-N10-O11 -178°; C9-N10-O11-H38 -107°; N8-C9-C12-O13 -103°; hydrogen bond O11-H···O21 2.06 Å, 5.52
- 3: C1-C2-N3-C4 99°; N3-C4-C5-C6 -66°; N8-C9-N10-O11 -39°; C9-N10-O11-H38 -109°; N8-C9-C12-O13 38°, 15.18
- 4: C1-C2-N3-C4 -64°; N3-C4-C5-C6 166°; N8-C9-N10-O11 -46°; C9-N10-O11-H38 -119°; N8-C9-C12-O13 -146°; hydrogen bond O22-H···N8 1.84 Å, 30.75
- 5: C1-C2-N3-C4 100°; N3-C4-C5-C6 -67°; N8-C9-N10-O11 179°; C9-N10-O11-H38 46°; N8-C9-C12-O13 25°, 33.22

## CCN1[C@H](C(N)=O)CC[C@@H]1S(N)(=O)=O

- 1: C1-C2-N3-C4 70°; N3-C4-C5-N6 -14°; C4-C5-N6-H21 -176°; C9-C10-S11-N12 60°; C10-S11-N12-H28 -113°; hydrogen bond N6-H···O13 2.24 Å, 0.00
- 2: C1-C2-N3-C4 -69°; N3-C4-C5-N6 -38°; C4-C5-N6-H21 -168°; C9-C10-S11-N12 -179°; C10-S11-N12-H28 110°; hydrogen bond N6-H···O14 2.19 Å, 1.58
- 3: C1-C2-N3-C4 -68°; N3-C4-C5-N6 -28°; C4-C5-N6-H21 -170°; C9-C10-S11-N12 65°; C10-S11-N12-H28 116°, 2.77
- 4: C1-C2-N3-C4 165°; N3-C4-C5-N6 -23°; C4-C5-N6-H21 -5°; C9-C10-S11-N12 64°; C10-S11-N12-H28 -116°, 4.16
- 5: C1-C2-N3-C4 165°; N3-C4-C5-N6 -38°; C4-C5-N6-H21 -9°; C9-C10-S11-N12 175°; C10-S11-N12-H28 106°; hydrogen bond N6-H···O14 2.15 Å, 5.78

## CCN1[C@H]([C@H](O)[C@]2(C(F)F)C[C@H](C(F)(F)F)COCN2)C[C@H]2O[C@H]21

- 1: C1-C2-N3-C4 170°; N3-C4-C5-O6 -56°; C4-C5-O6-H32 40°; C4-C5-C7-C8 -50°; C5-C7-C8-F9 64°; hydrogen bond O6-H···N3 2.15 Å; hydrogen bond N20-H···O6 2.18 Å, 0.00
- 2: C1-C2-N3-C4 66°; N3-C4-C5-O6 -57°; C4-C5-O6-H32 47°; C4-C5-C7-C8 -49°; C5-C7-C8-F9 -56°; hydrogen bond O6-H···N3 2.23 Å, 2.84
- 3: C1-C2-N3-C4 172°; N3-C4-C5-O6 -55°; C4-C5-O6-H32 38°; C4-C5-C7-C8 -53°; C5-C7-C8-F9 -168°; hydrogen bond O6-H···N3 2.14 Å; hydrogen bond N20-H···O6 2.20 Å, 4.95
- 4: C1-C2-N3-C4 70°; N3-C4-C5-O6 -66°; C4-C5-O6-H32 50°; C4-C5-C7-C8 77°; C5-C7-C8-F9 170°, 5.79
- 5: C1-C2-N3-C4 67°; N3-C4-C5-O6 -62°; C4-C5-O6-H32 51°; C4-C5-C7-C8 -175°; C5-C7-C8-F9 175°, 11.63

## CCN1[C@H]([C@H](O)[C@@]2(C(F)F)C[C@H](C(F)(F)F)COCN2)C[C@H]2O[C@H]21

- 1: C1-C2-N3-C4 -62°; N3-C4-C5-O6 -58°; C4-C5-O6-H32 42°; C4-C5-C7-C8 -52°; C5-C7-C8-F9 78°; hydrogen bond O6-H···N3 2.21 Å, 0.00
- 2: C1-C2-N3-C4 -63°; N3-C4-C5-O6 -64°; C4-C5-O6-H32 45°; C4-C5-C7-C8 -171°; C5-C7-C8-F9 -69°, 11.05
- 3: C1-C2-N3-C4 176°; N3-C4-C5-O6 -169°; C4-C5-O6-H32 -77°; C4-C5-C7-C8 55°; C5-C7-C8-F9 176°; hydrogen bond N20-H···N3 2.12 Å, 14.99
- 4: C1-C2-N3-C4 170°; N3-C4-C5-O6 -72°; C4-C5-O6-H32 -93°; C4-C5-C7-C8 -170°; C5-C7-C8-F9 -179°; hydrogen bond O6-H···N20 2.17 Å, 22.64
- 5: C1-C2-N3-C4 -180°; N3-C4-C5-O6 79°; C4-C5-O6-H32 53°; C4-C5-C7-C8 -54°; C5-C7-C8-F9 -169°, 27.30

## CCN1[C@H](OC)[C@H]2SC[C@@H](NC)[C@H](C(F)F)[C@@H]2O[C@H]1C(F)(F)OC

- 1: C1-C2-N3-C4 -149°; N3-C4-O5-C6 70°; C9-C10-N11-C12 -179°; C10-C13-C14-F15 -61°; O18-C19-C20-F21 67°; C2 on N3 axial; O5 on C4 equatorial; S8 on C7 equatorial; C13 on C17 equatorial; C20 on C19 axial; C4 on C7 equatorial; N11 on C10 axial; C14 on C13 axial; O18 on C17 equatorial, 0.00
- 2: C1-C2-N3-C4 70°; N3-C4-O5-C6 75°; C9-C10-N11-C12 -179°; C10-C13-C14-F15 -61°; O18-C19-C20-F21 -51°; C2 on N3 axial; O5 on C4 equatorial; S8 on C7 equatorial; C13 on C17 equatorial; C20 on C19 axial; C4 on C7 equatorial; N11 on C10 axial; C14 on C13 axial; O18 on C17 equatorial, 3.76
- 3: C1-C2-N3-C4 70°; N3-C4-O5-C6 76°; C9-C10-N11-C12 -58°; C10-C13-C14-F15 -58°; O18-C19-C20-F21 -51°; C2 on N3 axial; O5 on C4 equatorial; S8 on C7 equatorial; C13 on C17 equatorial; C20 on C19 axial; C4 on C7 equatorial; N11 on C10 axial; C14 on C13 axial; O18 on C17 equatorial, 10.80
- 4: C1-C2-N3-C4 91°; N3-C4-O5-C6 -73°; C9-C10-N11-C12 -143°; C10-C13-C14-F15 58°; O18-C19-C20-F21 -32°; C2 on N3 equatorial; O5 on C4 equatorial; S8 on C7 equatorial; C13 on C17 equatorial; C20 on C19 axial; C4 on C7 equatorial; N11 on C10 axial; C14 on C13 axial; O18 on C17 equatorial, 19.50
- 5: C1-C2-N3-C4 162°; N3-C4-O5-C6 -65°; C9-C10-N11-C12 -145°; C10-C13-C14-F15 146°; O18-C19-C20-F21 -38°; C2 on N3 equatorial; O5 on C4 equatorial; S8 on C7 equatorial; C13 on C17 equatorial; C20 on C19 axial; C4 on C7 equatorial; N11 on C10 axial; C14 on C13 axial; O18 on C17 equatorial, 25.94

## CCN1[C@H](OC)[C@@H]2SC[C@H](NC)[C@@H](C(F)F)[C@H]2O[C@H]1C(F)(F)OC

- 1: C1-C2-N3-C4 130°; N3-C4-O5-C6 70°; C9-C10-N11-C12 162°; C10-C13-C14-F15 -61°; O18-C19-C20-F21 -65°, 0.00
- 2: C1-C2-N3-C4 54°; N3-C4-O5-C6 71°; C9-C10-N11-C12 158°; C10-C13-C14-F15 178°; O18-C19-C20-F21 -72°, 6.34
- 3: C1-C2-N3-C4 -126°; N3-C4-O5-C6 129°; C9-C10-N11-C12 74°; C10-C13-C14-F15 60°; O18-C19-C20-F21 -49°, 8.17
- 4: C1-C2-N3-C4 129°; N3-C4-O5-C6 67°; C9-C10-N11-C12 -65°; C10-C13-C14-F15 -78°; O18-C19-C20-F21 -178°, 15.24
- 5: C1-C2-N3-C4 -68°; N3-C4-O5-C6 67°; C9-C10-N11-C12 57°; C10-C13-C14-F15 172°; O18-C19-C20-F21 57°, 18.75